Effects of one substituent (calculated, gas phase)

Length of the C-Si bond

substituent: molecule, length of the C-Si bond (Å)
methylsulfonyl: CS(=O)(=O)[SiH2]Cc1ccccc1, 1.868
acetamido: CC(=O)N[SiH2]Cc1ccccc1, 1.872
hydroxy: O[SiH2]Cc1ccccc1, 1.874
methoxy: CO[SiH2]Cc1ccccc1, 1.874
aminomethyl: NC[SiH2]Cc1ccccc1, 1.877
2-hydroxyethyl: OCC[SiH2]Cc1ccccc1, 1.878
H: [SiH3]Cc1ccccc1, 1.878

Length of the C:N bond

substituent: molecule, length of the C:N bond (Å)
ethyl: CCc1cc(O)no1, 1.305
benzyl: Oc1cc(Cc2ccccc2)on1, 1.305
aminomethyl: NCc1cc(O)no1, 1.305
acetoxy: CC(=O)Oc1cc(O)no1, 1.305
mercapto: Oc1cc(S)on1, 1.306
H: Oc1ccon1, 1.306
vinyl: C=Cc1cc(O)no1, 1.306
trifluoromethyl: Oc1cc(C(F)(F)F)on1, 1.307
bromo: Oc1cc(Br)on1, 1.307
hydroxy: Oc1cc(O)on1, 1.307
acetyl: CC(=O)c1cc(O)no1, 1.310
nitro: O=[N+]([O-])c1cc(O)no1, 1.310

Length of the C=N bond

substituent: molecule, length of the C=N bond (Å)
chloro: CP(C)CC(=N)Cl, 1.258
difluoromethyl: CP(C)CC(=N)C(F)F, 1.270
H: CP(C)CC=N, 1.274
tert-butyl: CP(C)CC(=N)C(C)(C)C, 1.277
amino: CP(C)CC(=N)N, 1.278
4-cyanophenyl: CP(C)CC(=N)c1ccc(C#N)cc1, 1.279
4-chlorophenyl: CP(C)CC(=N)c1ccc(Cl)cc1, 1.280
4-methylphenyl: Cc1ccc(C(=N)CP(C)C)cc1, 1.281
silyl: CP(C)CC(=N)[SiH3], 1.284